Conformers (computed, isolated molecules, atoms numbered as in the SMILES, hydrogens last, from a machine-learned potential, ±0.4 kJ/mol)

**c1cc2cc(CNc3ccsc3)ccc2nn1**

conformer	shape	ΔE (kJ/mol)
1	C4-C5-C6-N7 -13°; C5-C6-N7-C8 -81°; C6-N7-C8-C9 -165°	0.0
2	C4-C5-C6-N7 -13°; C5-C6-N7-C8 -80°; C6-N7-C8-C9 -168°	0.1
3	C4-C5-C6-N7 -73°; C5-C6-N7-C8 -174°; C6-N7-C8-C9 168°	6.4
4	C4-C5-C6-N7 125°; C5-C6-N7-C8 -61°; C6-N7-C8-C9 165°	6.4
5	C4-C5-C6-N7 152°; C5-C6-N7-C8 -82°; C6-N7-C8-C9 27°	8.2

**F[C@H]1CC[C@H](C2CCC2)C1**

conformer	shape	ΔE (kJ/mol)
1	C4-C5-C6-C7 176°	0.0
2	C4-C5-C6-C7 58°	2.2
3	C4-C5-C6-C7 74°	2.4
4	C4-C5-C6-C7 -174°	5.2
5	C4-C5-C6-C7 67°	6.2